Enthalpies of isomers, calculated (isolated molecules, 298.15 K)

**C3H8SSi (±1 kJ/mol)**

isomer: relative enthalpy (kJ/mol)
C=CC[SiH2]S: 0
CS/C=C/[SiH3]: 105

**C16H20N2 (±1.2 kJ/mol)**

C=Cc1nc(C#C[C@]23CCCCCC[C@H]2C3)c[nH]1: 0
C=Cc1nc(C#C[C@]23CCCCCC[C@@H]2C3)c[nH]1: 15

**C7H10O4 (±0.9 kJ/mol)**

COC(=O)C/C(O)=C/[C@H]1CO1: 0
COC(=O)C/C(O)=C\[C@H]1CO1: 13

**C13H16F3N3O3 (±4 kJ/mol)**

C[C@@]1([C@H](O)OC(F)(F)F)C[C@H](NC(=O)c2cnccc2N)C1: 0
COc1cnc(O)c(NC(=O)[C@H]2[C@@H](N(C)C)[C@@H]2C(F)(F)F)c1: 119
CN(CO)c1cc(OC(F)(F)F)c2c(c1)[C@H](C=O)[C@H](NN)C2: 195

**C13H22N3OP (±1.2 kJ/mol)**

CC(C)c1cnc2c(n1)[C@H](CNCO)[C@H]2P(C)C: 0
CC(C)c1cnc2c(n1)[C@H](CNCO)[C@@H]2P(C)C: 7

**C15H19F3N2O3S (±1.4 kJ/mol)**

O=C(Nc1csc(OC(F)(F)F)c1)N[C@H]1CC[C@@H]2CCCO[C@H]2C1: 0
O=C(Nc1csc(OC(F)(F)F)c1)N[C@H]1CC[C@H]2CCCO[C@@H]2C1: 5
O=C(Nc1csc(OC(F)(F)F)c1)N[C@H]1CC[C@H]2CCCO[C@H]2C1: 17
O=C(Nc1csc(OC(F)(F)F)c1)N[C@H]1CC[C@@H]2CCCO[C@@H]2C1: 35

**C6H7FO (±1.5 kJ/mol)**

CCc1ccc(F)o1: 0
CCc1occc1F: 14
CCc1cocc1F: 24
C=C/C=C(\F)C(C)=O: 31
C=C/C=C(/C=O)CF: 61
C#C[C@]1(F)C[C@@H]1CO: 215

**C10H21N3 (±1 kJ/mol)**

NN[C@H]1CC[C@@H]2CCNCC[C@H]2C1: 0
NN[C@H]1CC[C@@H]2CCNCC[C@@H]2C1: 11
NN[C@H]1CC[C@H]2CCNCC[C@H]2C1: 15
NN[C@H]1CC[C@H]2CCNCC[C@@H]2C1: 19